**Bond dissociation enthalpies of CN(C)c1ccc(-c2ccccc2)s1 (computed, gas phase, 298.15 K, from a machine-learned potential, ±2 kJ/mol)**

bond: radicals formed, bond dissociation enthalpy (kJ/mol)
C-N: methyl radical ([CH3]) + C[N]c1ccc(-c2ccccc2)s1, 248.1
C-H: [CH2]N(C)c1ccc(-c2ccccc2)s1 + hydrogen atom ([H]), 377.5
C-N: C[N]C + [c]1ccc(-c2ccccc2)s1, 412.8
C-H: CN(C)c1ccc(-c2[c]cccc2)s1 + hydrogen atom ([H]), 469.8
C-H: CN(C)c1ccc(-c2c[c]ccc2)s1 + hydrogen atom ([H]), 470.4
C-H: CN(C)c1ccc(-c2cc[c]cc2)s1 + hydrogen atom ([H]), 473.0
C-H: CN(C)c1c[c]c(-c2ccccc2)s1 + hydrogen atom ([H]), 478.3
C-H: CN(C)c1[c]cc(-c2ccccc2)s1 + hydrogen atom ([H]), 483.6
C-C: CN(C)c1cc[c]s1 + phenyl radical ([c]1ccccc1), 517.1